## Computed dissociation curves of C#CCSCCl and C=O, S···C (gas phase, molecules kept rigid in the shapes that they have in contact, zero with the same shapes far apart, ±0.1 kcal/mol)

distance (Å)	interaction energy (kcal/mol)
2.92	-2.1
3.12	-3.7
3.32	-4.0
3.52	-3.8
3.72	-3.4
4.02	-2.7
4.32	-2.0
4.82	-1.3
5.32	-0.8
6.32	-0.3
7.32	-0.2
9.32	0.0